Relaxed molecules: calculated positions (bohr); atoms in the order of the SMILES, hydrogens last

C=CCOC(=O)COC:

atom x y z
C1 -0.366 2.446 6.279
C2 -1.076 1.199 4.213
C3 -0.153 -1.398 3.614
O4 1.334 -1.426 1.323
C5 0.003 -1.421 -0.836
O6 -2.265 -1.378 -0.953
C7 1.802 -1.488 -3.070
O8 0.583 -1.572 -5.398
C9 -0.482 0.780 -6.096
H10 0.951 1.623 7.612
H11 -1.086 4.308 6.701
H12 -2.393 2.027 2.887
H13 1.123 -2.078 5.070
H14 -1.721 -2.709 3.381
H15 2.951 -3.187 -2.897
H16 3.069 0.145 -2.912
H17 0.983 2.234 -6.205
H18 -1.319 0.526 -7.950
H19 -1.940 1.367 -4.764

Bonds of each atom but hydrogen, with their lengths:
C1: C2 2.515, H10 2.047, H11 2.040
C2: C1 2.515, C3 2.820, H12 2.044
C3: C2 2.820, O4 2.731, H13 2.052, H14 2.057
O4: C3 2.731, C5 2.536
C5: O4 2.536, O6 2.271, C7 2.869
O6: C5 2.271
C7: C5 2.869, O8 2.629, H15 2.058, H16 2.073
O8: C7 2.629, C9 2.675
C9: O8 2.675, H17 2.067, H18 2.050, H19 2.060

Double bonds: C1=C2, C5=O6

CC(=O)N[C@H]1C(=O)NC(=O)[C@H]1[C@H]1CO1:

atom x y z
C1 1.188 -2.179 6.147
C2 -0.417 -1.088 4.067
O3 -2.642 -1.630 3.787
N4 0.756 0.535 2.462
C5 -0.700 1.896 0.624
C6 0.957 3.895 -0.604
O7 2.639 5.063 0.389
N8 0.148 4.123 -3.064
C9 -1.448 2.196 -3.843
O10 -2.341 2.020 -5.928
C11 -1.784 0.390 -1.625
C12 -0.367 -2.044 -2.061
C13 0.248 -3.023 -4.566
O14 2.129 -1.771 -3.052
H15 0.992 -4.224 6.121
H16 3.171 -1.673 5.974
H17 0.467 -1.501 7.947
H18 2.509 1.177 2.826
H19 -2.262 2.879 1.555
H20 0.867 5.404 -4.275
H21 -3.779 -0.035 -1.365
H22 -0.531 -3.378 -0.518
H23 -0.343 -1.999 -6.228
H24 0.540 -5.035 -4.775

Bonds of each atom but hydrogen, with their lengths:
C1: C2 2.845, H15 2.055, H16 2.054, H17 2.054
C2: C1 2.845, O3 2.307, N4 2.566
O3: C2 2.307
N4: C2 2.566, C5 2.711, H18 1.902
C5: N4 2.711, C6 2.872, C11 2.916, H19 2.067
C6: C5 2.872, O7 2.276, N8 2.600
O7: C6 2.276
N8: C6 2.600, C9 2.621, H20 1.904
C9: N8 2.621, O10 2.275, C11 2.880
O10: C9 2.275
C11: C5 2.916, C9 2.880, C12 2.850, H21 2.056
C12: C11 2.850, C13 2.759, O14 2.699, H22 2.046
C13: C12 2.759, O14 2.720, H23 2.040, H24 2.044
O14: C12 2.699, C13 2.720

Double bonds: C2=O3, C6=O7, C9=O10

C=CC/C(COC)=N/O:

atom x y z
C1 5.985 -0.215 0.534
C2 3.687 0.366 -0.314
C3 1.822 1.918 1.161
C4 -0.472 0.415 1.881
C5 -2.302 -0.496 -0.085
O6 -1.727 0.636 -2.423
C7 -3.387 -0.215 -4.325
N8 -0.751 -0.090 4.225
O9 -2.939 -1.568 4.607
H10 6.630 0.422 2.367
H11 7.273 -1.339 -0.581
H12 3.069 -0.298 -2.148
H13 2.690 2.609 2.893
H14 1.221 3.529 0.024
H15 -2.195 -2.564 -0.217
H16 -4.230 -0.032 0.508
H17 -2.856 0.729 -6.069
H18 -3.235 -2.261 -4.581
H19 -5.348 0.252 -3.864
H20 -2.935 -1.795 6.406

Bonds of each atom but hydrogen, with their lengths:
C1: C2 2.517, H10 2.045, H11 2.041
C2: C1 2.517, C3 2.839, H12 2.046
C3: C2 2.839, C4 2.835, H13 2.057, H14 2.061
C4: C3 2.835, C5 2.836, N8 2.414
C5: C4 2.836, O6 2.661, H15 2.075, H16 2.070
O6: C5 2.661, C7 2.664
C7: O6 2.664, H17 2.053, H18 2.068, H19 2.068
N8: C4 2.414, O9 2.668
O9: N8 2.668, H20 1.813

Double bonds: C1=C2, C4=N8

C4=N8 Z: C5 and O9 on the same side

C[S@](=O)C#CCC1CC1:

atom x y z
C1 -0.176 6.265 -1.733
S2 -0.954 5.434 1.471
O3 1.405 5.607 2.941
C4 -1.576 2.295 0.828
C5 -2.090 0.069 0.684
C6 -2.608 -2.632 0.483
C7 -0.242 -4.228 0.245
C8 2.150 -3.506 1.580
C9 1.988 -3.332 -1.255
H10 1.447 5.149 -2.317
H11 -1.806 5.906 -2.934
H12 0.287 8.268 -1.714
H13 -3.830 -2.941 -1.151
H14 -3.673 -3.215 2.152
H15 -0.646 -6.229 0.144
H16 3.276 -4.999 2.394
H17 2.158 -1.744 2.611
H18 1.888 -1.459 -2.058
H19 3.001 -4.705 -2.372

Bonds of each atom but hydrogen, with their lengths:
C1: S2 3.400, H10 2.054, H11 2.056, H12 2.056
S2: C1 3.400, O3 2.785, C4 3.264
O3: S2 2.785
C4: S2 3.264, C5 2.289
C5: C4 2.289, C6 2.758
C6: C5 2.758, C7 2.864, H13 2.064, H14 2.064
C7: C6 2.864, C8 2.833, C9 2.833, H15 2.044
C8: C7 2.833, C9 2.845, H16 2.039, H17 2.041
C9: C7 2.833, C8 2.845, H18 2.040, H19 2.039

Double bond: S2=O3
Triple bond: C4#C5

O=Cc1cc([C@H]2CO2)[nH]n1:

atom x y z
O1 1.586 4.495 5.838
C2 -0.281 3.305 5.263
C3 -0.514 1.889 2.895
C4 1.253 1.637 0.914
C5 0.058 0.113 -0.816
C6 0.828 -0.934 -3.276
C7 0.923 -3.671 -3.694
O8 -1.147 -2.195 -4.621
N9 -2.245 -0.434 0.169
N10 -2.648 0.629 2.419
H11 -1.950 3.208 6.503
H12 3.109 2.457 0.805
H13 2.023 0.266 -4.424
H14 2.155 -4.421 -5.141
H15 0.465 -4.917 -2.138
H16 -3.615 -1.425 -0.694

Bonds of each atom but hydrogen, with their lengths:
O1: C2 2.287
C2: O1 2.287, C3 2.769, H11 2.081
C3: C2 2.769, C4 2.666, N10 2.524
C4: C3 2.666, C5 2.597, H12 2.032
C5: C4 2.597, C6 2.782, N9 2.564
C6: C5 2.782, C7 2.770, O8 2.702, H13 2.046
C7: C6 2.770, O8 2.706, H14 2.043, H15 2.045
O8: C6 2.702, C7 2.706
N9: C5 2.564, N10 2.521, H16 1.898
N10: C3 2.524, N9 2.521

Double bond: O1=C2
Aromatic bonds: C3:C4, C3:N10, C4:C5, C5:N9, N9:N10

C/C=C\C=C/CC(C)=O:

atom x y z
C1 5.351 -2.645 -2.712
C2 4.555 -0.560 -0.981
C3 2.336 -0.334 0.234
C4 0.245 -2.107 0.092
C5 -2.001 -1.856 1.250
C6 -2.838 0.318 2.872
C7 -4.650 1.958 1.358
C8 -3.459 3.860 -0.393
O9 -6.916 1.699 1.532
H10 7.019 -3.598 -1.966
H11 3.886 -4.054 -2.992
H12 5.870 -1.888 -4.556
H13 5.940 0.919 -0.683
H14 2.086 1.316 1.415
H15 0.516 -3.783 -1.046
H16 -3.411 -3.310 0.952
H17 -3.858 -0.380 4.516
H18 -1.235 1.444 3.498
H19 -1.969 2.977 -1.505
H20 -2.583 5.350 0.735
H21 -4.885 4.680 -1.620

Bonds of each atom but hydrogen, with their lengths:
C1: C2 2.824, H10 2.061, H11 2.052, H12 2.060
C2: C1 2.824, C3 2.540, H13 2.048
C3: C2 2.540, C4 2.745, H14 2.044
C4: C3 2.745, C5 2.539, H15 2.044
C5: C4 2.539, C6 2.839, H16 2.047
C6: C5 2.839, C7 2.875, H17 2.057, H18 2.057
C7: C6 2.875, C8 2.846, O9 2.287
C8: C7 2.846, H19 2.058, H20 2.064, H21 2.052
O9: C7 2.287

Double bonds: C2=C3, C4=C5, C7=O9

C2=C3 Z: C1 and C4 on the same side
C4=C5 Z: C3 and C6 on the same side

CS(=O)(=O)/C=C/C=C\c1cccs1:

atom x y z
C1 -1.648 -3.744 6.524
S2 -3.068 -1.443 4.566
O3 -4.893 -0.108 6.060
O4 -3.807 -2.662 2.262
C5 -0.601 0.655 3.895
C6 0.380 0.746 1.563
C7 2.363 2.475 0.825
C8 3.166 2.858 -1.566
C9 2.108 1.788 -3.863
C10 -0.325 1.064 -4.433
C11 -0.582 0.140 -6.934
C12 1.646 0.184 -8.239
S13 4.055 1.357 -6.443
H14 -0.201 -4.730 5.457
H15 -0.865 -2.824 8.183
H16 -3.157 -5.029 7.070
H17 -0.056 1.896 5.426
H18 -0.349 -0.568 0.174
H19 3.298 3.509 2.322
H20 4.776 4.097 -1.825
H21 -1.887 1.260 -3.137
H22 -2.341 -0.512 -7.731
H23 1.991 -0.411 -10.155

Bonds of each atom but hydrogen, with their lengths:
C1: S2 3.338, H14 2.050, H15 2.052, H16 2.056
S2: C1 3.338, O3 2.710, O4 2.709, C5 3.307
O3: S2 2.710
O4: S2 2.709
C5: S2 3.307, C6 2.532, H17 2.045
C6: C5 2.532, C7 2.732, H18 2.046
C7: C6 2.732, C8 2.551, H19 2.046
C8: C7 2.551, C9 2.746, H20 2.048
C9: C8 2.746, C10 2.602, S13 3.261
C10: C9 2.602, C11 2.679, H21 2.039
C11: C10 2.679, C12 2.582, H22 2.038
C12: C11 2.582, S13 3.226, H23 2.036
S13: C9 3.261, C12 3.226

Double bonds: S2=O3, S2=O4, C5=C6, C7=C8
Aromatic bonds: C9:C10, C9:S13, C10:C11, C11:C12, C12:S13

C5=C6 E: S2 and C7 on opposite sides
C7=C8 Z: C6 and C9 on the same side

N#CC[C@H]1N[C@H]1CCO:

atom x y z
N1 -0.735 -1.754 -6.757
C2 -1.160 -2.066 -4.636
C3 -1.715 -2.375 -1.944
C4 -2.603 0.084 -0.804
N5 -2.229 0.297 1.932
C6 -0.780 1.958 0.189
C7 2.064 1.612 0.063
C8 3.210 0.615 2.507
O9 2.462 -1.903 3.014
H10 -0.017 -3.026 -0.976
H11 -3.159 -3.826 -1.725
H12 -4.354 0.808 -1.572
H13 -3.667 1.267 2.736
H14 -1.426 3.896 0.129
H15 2.913 3.439 -0.378
H16 2.582 0.338 -1.473
H17 2.702 1.857 4.081
H18 5.260 0.600 2.354
H19 0.654 -1.818 3.256

Bonds of each atom but hydrogen, with their lengths:
N1: C2 2.186
C2: N1 2.186, C3 2.766
C3: C2 2.766, C4 2.852, H10 2.060, H11 2.059
C4: C3 2.852, N5 2.770, C6 2.797, H12 2.045
N5: C4 2.770, C6 2.810, H13 1.912
C6: C4 2.797, N5 2.810, C7 2.868, H14 2.044
C7: C6 2.868, C8 2.878, H15 2.062, H16 2.062
C8: C7 2.878, O9 2.675, H17 2.068, H18 2.056
O9: C8 2.675, H19 1.826

Triple bond: N1#C2